## Isomers, computed (gas phase, 298.15 K, ±0.3 kcal/mol)

### C17H31N2OPS

| isomer | ΔH relative to the lowest isomer listed (kcal/mol) |
| --- | --- |
| CP(C)[C@@]12CCCC[C@@]1(C(=O)NC1CCCC1)CNSCC2 | 0.0 |
| CP(C)[C@@]12CCCC[C@]1(C(=O)NC1CCCC1)CNSCC2 | 0.7 |

### C16H17N

| isomer | ΔH relative to the lowest isomer listed (kcal/mol) |
| --- | --- |
| c1ccc(C[C@@H]2CC[C@H]2c2ccncc2)cc1 | 0.0 |
| c1ccc(C[C@@H]2CC[C@@H]2c2ccncc2)cc1 | 1.8 |